Computed heats of reaction (gas phase, 298.15 K, from a machine-learned potential, ±0.8 kcal/mol)

reaction                                                                     type                                                 heat of reaction (kcal/mol)  ΔG (kcal/mol)
CSC1CC(c2ccccc2)CO1 + OO ⇌ CS(=O)C1CC(c2ccccc2)CO1 + O                       oxidation of the sulfur atom with hydrogen peroxide  -51.8                        -50.0
CSC1CC(c2ccccc2)CO1 + ClCl ⇌ CSC1CC(c2ccccc2Cl)CO1 + Cl                      chlorination of the aromatic ring                    -28.2                        -27.6
CSC1CC(c2ccccc2)CO1 + O[N+](=O)[O-] ⇌ CSC1CC(c2ccc([N+](=O)[O-])cc2)CO1 + O  nitration of the aromatic ring with nitric acid      -30.3                        -29.0
CSC1CC(c2ccccc2)CO1 + ClCl ⇌ CSC1CC(c2ccc(Cl)cc2)CO1 + Cl                    chlorination of the aromatic ring                    -29.4                        -28.9